**Reaction thermochemistry, computed (gas phase, 298.15 K, ±3 kJ/mol)**

reaction: type | heat of reaction (kJ/mol)
- Cc1csc([N+](=O)[O-])n1 + chlorine, ClCl -> O=[N+]([O-])c1nc(CCl)cs1 + hydrogen chloride, Cl: chlorination of a saturated carbon | -102.9
- Cc1csc([N+](=O)[O-])n1 + 3 hydrogen, [H][H] -> Cc1csc(N)n1 + 2 water, O: reduction of the nitro group with hydrogen | -496.1
- Cc1csc([N+](=O)[O-])n1 + nitric acid, O[N+](=O)[O-] -> Cc1nc([N+](=O)[O-])sc1[N+](=O)[O-] + water, O: nitration of the aromatic ring with nitric acid | -91.4
- Cc1cscn1 + chlorine, ClCl -> ClCc1cscn1 + hydrogen chloride, Cl: chlorination of a saturated carbon | -107.6
- Cc1cscn1 + nitric acid, O[N+](=O)[O-] -> Cc1ncsc1[N+](=O)[O-] + water, O: nitration of the aromatic ring with nitric acid | -101.6
- Cc1cscn1 + nitric acid, O[N+](=O)[O-] -> Cc1csc([N+](=O)[O-])n1 + water, O: nitration of the aromatic ring with nitric acid | -100.2
- Cc1cscn1 + chlorine, ClCl -> Cc1csc(Cl)n1 + hydrogen chloride, Cl: chlorination of the aromatic ring | -112.6
- Cc1nc(C#N)cs1 + nitric acid, O[N+](=O)[O-] -> Cc1nc(C#N)c([N+](=O)[O-])s1 + water, O: nitration of the aromatic ring with nitric acid | -80.1
- Cc1nc(C#N)cs1 + chlorine, ClCl -> N#Cc1csc(CCl)n1 + hydrogen chloride, Cl: chlorination of a saturated carbon | -102.9
- Cc1nc(C#N)cs1 + water, O -> Cc1nc(C(N)=O)cs1: addition of water to the C≡N bond | -98.7
- Cc1nc(C#N)cs1 + chlorine, ClCl -> Cc1nc(C#N)c(Cl)s1 + hydrogen chloride, Cl: chlorination of the aromatic ring | -97.8
- Cc1nc(C#N)cs1 + methane, C -> hydrogen cyanide, C#N + Cc1csc(C)n1: exchange of groups with methane | 20.9
- Cc1nc(C(C)C)cs1 + nitric acid, O[N+](=O)[O-] -> Cc1nc(C(C)C)c([N+](=O)[O-])s1 + water, O: nitration of the aromatic ring with nitric acid | -103.1
- Cc1nc(C(C)C)cs1 + chlorine, ClCl -> Cc1nc(C(C)(C)Cl)cs1 + hydrogen chloride, Cl: chlorination of a saturated carbon | -134.3
- Cc1nc(C(C)C)cs1 + methane, C -> propane, CCC + Cc1csc(C)n1: exchange of groups with methane | 17.9
- Cc1nc(C(C)C)cs1 + methane, C -> ethane, CC + CCc1csc(C)n1: exchange of groups with methane | 18.0
- Cc1nc(C(C)C)cs1 + chlorine, ClCl -> Cc1nc(C(C)CCl)cs1 + hydrogen chloride, Cl: chlorination of a saturated carbon | -121.7
- Cc1nc(C(C)C)cs1 + chlorine, ClCl -> Cc1nc(C(C)C)c(Cl)s1 + hydrogen chloride, Cl: chlorination of the aromatic ring | -105.5
- Cc1nc(Cl)cs1 + chlorine, ClCl -> ClCc1nc(Cl)cs1 + hydrogen chloride, Cl: chlorination of a saturated carbon | -103.0
- Cc1nc(Cl)cs1 + nitric acid, O[N+](=O)[O-] -> Cc1nc(Cl)c([N+](=O)[O-])s1 + water, O: nitration of the aromatic ring with nitric acid | -88.2
- Cc1nc(Cl)cs1 + chlorine, ClCl -> Cc1nc(Cl)c(Cl)s1 + hydrogen chloride, Cl: chlorination of the aromatic ring | -99.7
- Cc1nc(N(C)C)cs1 + nitric acid, O[N+](=O)[O-] -> Cc1nc(N(C)C)c([N+](=O)[O-])s1 + water, O: nitration of the aromatic ring with nitric acid | -103.2
- Cc1nc(N(C)C)cs1 + chlorine, ClCl -> Cc1nc(N(C)CCl)cs1 + hydrogen chloride, Cl: chlorination of a saturated carbon | -141.0
- Cc1nc(N(C)C)cs1 + chlorine, ClCl -> Cc1nc(N(C)C)c(Cl)s1 + hydrogen chloride, Cl: chlorination of the aromatic ring | -91.9
- Cc1nc(N(C)C)cs1 + chlorine, ClCl -> CN(C)c1csc(CCl)n1 + hydrogen chloride, Cl: chlorination of a saturated carbon | -105.8
- Cc1nc(O)cs1 + chlorine, ClCl -> Oc1csc(CCl)n1 + hydrogen chloride, Cl: chlorination of a saturated carbon | -104.7
- Cc1nc(O)cs1 + chlorine, ClCl -> Cc1nc(O)c(Cl)s1 + hydrogen chloride, Cl: chlorination of the aromatic ring | -98.3
- Cc1nc(S)cs1 + chlorine, ClCl -> Cc1nc(S)c(Cl)s1 + hydrogen chloride, Cl: chlorination of the aromatic ring | -104.7
- Cc1nc(S)cs1 + chlorine, ClCl -> Sc1csc(CCl)n1 + hydrogen chloride, Cl: chlorination of a saturated carbon | -104.0
- Cc1nc(S)cs1 + nitric acid, O[N+](=O)[O-] -> Cc1nc(S)c([N+](=O)[O-])s1 + water, O: nitration of the aromatic ring with nitric acid | -110.6